# Acidities, computed (gas phase, 298.15 K, machine-learned potential, ±2 kJ/mol)

## CC(=O)c1ccc2nc(C(C)(C)C)[nH]c2c1

{"ion_formed": "CC(=O)c1ccc2nc(C(C)(C)C)[n-]c2c1", "atom": "N", "deprotonation_enthalpy_kj_per_mol": 1390.6}
{"ion_formed": "[CH2-]C(=O)c1ccc2nc(C(C)(C)C)[nH]c2c1", "atom": "C", "deprotonation_enthalpy_kj_per_mol": 1520.3}

## CC(O)C(O)C(=O)O

{"ion_formed": "CC(O)C(O)C(=O)[O-]", "atom": "O", "deprotonation_enthalpy_kj_per_mol": 1357.8}
{"ion_formed": "CC(O)[C-](O)C(=O)O", "atom": "C", "deprotonation_enthalpy_kj_per_mol": 1516.8}